# Reaction energies, calculated (isolated molecules, 298.15 K, ±0.02 eV)

{"reaction": "Sc1cnc(Br)nc1 + O[N+](=O)[O-] = O=[N+]([O-])c1nc(Br)ncc1S + O", "type": "nitration of the aromatic ring with nitric acid", "heat_of_reaction_ev": -1.035, "gibbs_energy_of_reaction_ev": -0.948}
{"reaction": "Sc1cnc(Br)nc1 + ClCl = Sc1cnc(Br)nc1Cl + Cl", "type": "chlorination of the aromatic ring", "heat_of_reaction_ev": -1.319, "gibbs_energy_of_reaction_ev": -1.283}
{"reaction": "Sc1cnc(Br)nc1 + Cl = Sc1cnc(Cl)nc1 + Br", "type": "exchange of bromine for chlorine", "heat_of_reaction_ev": 0.012, "gibbs_energy_of_reaction_ev": 0.007}
{"reaction": "CSNC(=O)O + O = CSN + O=C(O)O", "type": "hydrolysis of the C(=O)-N bond", "heat_of_reaction_ev": 0.214, "gibbs_energy_of_reaction_ev": 0.192}
{"reaction": "CSNC(=O)O + CO = COC(=O)NSC + O", "type": "esterification with methanol", "heat_of_reaction_ev": -0.196, "gibbs_energy_of_reaction_ev": -0.152}
{"reaction": "CSNC(=O)O + CN = CNC(=O)NSC + O", "type": "condensation of the acid with methylamine", "heat_of_reaction_ev": -0.340, "gibbs_energy_of_reaction_ev": -0.312}
{"reaction": "CSNC(=O)O + ClCl = O=C(O)NSCCl + Cl", "type": "chlorination of a saturated carbon", "heat_of_reaction_ev": -1.178, "gibbs_energy_of_reaction_ev": -1.144}
{"reaction": "CC(=O)OC=CP + Br = CC(=O)OCC(P)Br", "type": "addition of hydrogen bromide to the C=C bond", "heat_of_reaction_ev": -0.616, "gibbs_energy_of_reaction_ev": -0.128}
{"reaction": "CC(=O)OC=CP + ClCl = O=C(CCl)OC=CP + Cl", "type": "chlorination of a saturated carbon", "heat_of_reaction_ev": -0.972, "gibbs_energy_of_reaction_ev": -0.940}
{"reaction": "CC(=O)OC=CP + [H][H] = CC(=O)OCCP", "type": "hydrogenation of the C=C bond", "heat_of_reaction_ev": -1.274, "gibbs_energy_of_reaction_ev": -0.884}
{"reaction": "CC(=O)OC=CP + O = CC(=O)OCC(O)P", "type": "addition of water to the C=C bond", "heat_of_reaction_ev": -0.354, "gibbs_energy_of_reaction_ev": 0.185}
{"reaction": "CC(=O)OC=CP + O = CC(=O)OC(O)CP", "type": "addition of water to the C=C bond", "heat_of_reaction_ev": -0.804, "gibbs_energy_of_reaction_ev": -0.282}
{"reaction": "CC(=O)OC=CP + BrBr = CC(=O)OC(Br)C(P)Br", "type": "addition of bromine to the C=C bond", "heat_of_reaction_ev": -1.087, "gibbs_energy_of_reaction_ev": -0.563}
{"reaction": "CC(=O)OC=CP + Cl = CC(=O)OC(Cl)CP", "type": "addition of hydrogen chloride to the C=C bond", "heat_of_reaction_ev": -0.671, "gibbs_energy_of_reaction_ev": -0.192}
{"reaction": "CC(=O)OC=CP + C = CC + O=COC=CP", "type": "exchange of groups with methane", "heat_of_reaction_ev": 0.456, "gibbs_energy_of_reaction_ev": 0.448}
{"reaction": "O=C1OCCC1F + ClCl = O=C1OCCC1(F)Cl + Cl", "type": "chlorination of a saturated carbon", "heat_of_reaction_ev": -1.272, "gibbs_energy_of_reaction_ev": -1.236}
{"reaction": "O=C1OCCC1F + ClCl = O=C1OCC(Cl)C1F + Cl", "type": "chlorination of a saturated carbon", "heat_of_reaction_ev": -1.159, "gibbs_energy_of_reaction_ev": -1.136}